Isomers of C11H18O, computed (isolated molecules, 298.15 K, from a machine-learned potential, ±0.9 kJ/mol)

{"isomer": "C#CC[C@@H]1CC[C@@H](CCO)CC1", "delta_h_relative_to_the_lowest_isomer_listed_kj_per_mol": 0.0}
{"isomer": "C#CC[C@@H]1CC[C@H](CCO)CC1", "delta_h_relative_to_the_lowest_isomer_listed_kj_per_mol": 6.8}